## Enthalpies of homolysis, computed (gas phase, 298.15 K, some bonds left out, machine-learned potential, ±0.02 eV)

### CCC(O)C(=O)OCC=O

| bond | radicals formed | enthalpy of homolysis (eV) |
| --- | --- | --- |
| C-C | ethyl radical ([CH2]C) + O=CCOC(=O)[CH]O | 3.297 |
| C-C | [CH2]OC(=O)C(O)CC + formyl radical ([CH]=O) | 3.529 |
| C-O | CCC(O)C([O])=O + [CH2]C=O | 3.577 |
| C-H | CC[C](O)C(=O)OCC=O + hydrogen atom ([H]) | 3.593 |
| C-H | CCC(O)C(=O)OC[C]=O + hydrogen atom ([H]) | 3.893 |
| C-O | CC[CH]C(=O)OCC=O + hydroxyl radical ([OH]) | 3.915 |
| C-H | CCC(O)C(=O)O[CH]C=O + hydrogen atom ([H]) | 3.970 |
| C-C | methyl radical ([CH3]) + [CH2]C(O)C(=O)OCC=O | 3.974 |
| C-C | CC[CH]O + O=[C]OCC=O | 4.030 |
| C-H | C[CH]C(O)C(=O)OCC=O + hydrogen atom ([H]) | 4.336 |
| C-O | CCC(O)[C]=O + [O]CC=O | 4.399 |
| C-H | [CH2]CC(O)C(=O)OCC=O + hydrogen atom ([H]) | 4.415 |
| O-H | CCC([O])C(=O)OCC=O + hydrogen atom ([H]) | 4.766 |

### O=C(Cc1ccccc1)Nc1cccc(O)c1

| bond | radicals formed | enthalpy of homolysis (eV) |
| --- | --- | --- |
| C-C | O=[C]Nc1cccc(O)c1 + benzyl radical ([CH2]c1ccccc1) | 3.332 |
| C-N | O=[C]Cc1ccccc1 + [NH]c1cccc(O)c1 | 3.725 |
| C-H | O=C([CH]c1ccccc1)Nc1cccc(O)c1 + hydrogen atom ([H]) | 3.740 |
| O-H | [O]c1cccc(NC(=O)Cc2ccccc2)c1 + hydrogen atom ([H]) | 3.832 |
| N-H | O=C(Cc1ccccc1)[N]c1cccc(O)c1 + hydrogen atom ([H]) | 4.220 |
| C-C | [CH2]C(=O)Nc1cccc(O)c1 + phenyl radical ([c]1ccccc1) | 4.342 |
| C-O | O=C(Cc1ccccc1)Nc1c[c]ccc1 + hydroxyl radical ([OH]) | 4.870 |
| C-N | [NH]C(=O)Cc1ccccc1 + Oc1c[c]ccc1 | 4.879 |
| C-H | O=C(Cc1c[c]ccc1)Nc1cccc(O)c1 + hydrogen atom ([H]) | 4.892 |
| C-H | O=C(Cc1ccccc1)Nc1c[c]cc(O)c1 + hydrogen atom ([H]) | 4.895 |
| C-H | O=C(Cc1[c]cccc1)Nc1cccc(O)c1 + hydrogen atom ([H]) | 4.895 |
| C-H | O=C(Cc1cc[c]cc1)Nc1cccc(O)c1 + hydrogen atom ([H]) | 4.903 |
| C-H | O=C(Cc1ccccc1)Nc1[c]c(O)ccc1 + hydrogen atom ([H]) | 4.927 |
| C-H | O=C(Cc1ccccc1)Nc1[c]ccc(O)c1 + hydrogen atom ([H]) | 4.960 |
| C-H | O=C(Cc1ccccc1)Nc1cc[c]c(O)c1 + hydrogen atom ([H]) | 4.986 |

### NNC1CCCO1

| bond | radicals formed | enthalpy of homolysis (eV) |
| --- | --- | --- |
| N-N | amino radical ([NH2]) + [NH]C1CCCO1 | 2.897 |
| C-N | [NH]N + [CH]1CCCO1 | 2.992 |
| N-H | N[N]C1CCCO1 + hydrogen atom ([H]) | 3.517 |
| N-H | [NH]NC1CCCO1 + hydrogen atom ([H]) | 3.610 |
| C-H | NNC1CC[CH]O1 + hydrogen atom ([H]) | 4.065 |
| C-H | NN[C]1CCCO1 + hydrogen atom ([H]) | 4.077 |
| C-H | NNC1C[CH]CO1 + hydrogen atom ([H]) | 4.229 |
| C-H | NNC1[CH]CCO1 + hydrogen atom ([H]) | 4.262 |

### N#Cc1ccc(C=CC=CB(O)O)cc1

| bond | radicals formed | enthalpy of homolysis (eV) |
| --- | --- | --- |
| C-H | N#Cc1ccc(C=C[C]=CB(O)O)cc1 + hydrogen atom ([H]) | 4.085 |
| C-H | N#Cc1ccc(C=[C]C=CB(O)O)cc1 + hydrogen atom ([H]) | 4.333 |
| C-H | N#Cc1ccc([C]=CC=CB(O)O)cc1 + hydrogen atom ([H]) | 4.537 |
| C-H | N#Cc1ccc(C=CC=[C]B(O)O)cc1 + hydrogen atom ([H]) | 4.597 |
| C-H | N#Cc1c[c]c(C=CC=CB(O)O)cc1 + hydrogen atom ([H]) | 4.885 |
| C-H | N#Cc1[c]cc(C=CC=CB(O)O)cc1 + hydrogen atom ([H]) | 4.960 |
| O-H | N#Cc1ccc(C=CC=CB([O])O)cc1 + hydrogen atom ([H]) | 4.992 |
| C-C | [CH]=Cc1ccc(C#N)cc1 + [CH]=CB(O)O | 5.014 |
| C-B | [CH]=CC=Cc1ccc(C#N)cc1 + O[B]O | 5.091 |
| C-C | N#Cc1cc[c]cc1 + [CH]=CC=CB(O)O | 5.161 |
| C-C | [C]#N + OB(O)C=CC=Cc1cc[c]cc1 | 5.817 |
| B-O | N#Cc1ccc(C=CC=C[B]O)cc1 + hydroxyl radical ([OH]) | 6.441 |

### CCN1CCC(C(=O)O)CC1

| bond | radicals formed | enthalpy of homolysis (eV) |
| --- | --- | --- |
| C-N | ethyl radical ([CH2]C) + O=C(O)C1CC[N]CC1 | 3.508 |
| C-C | methyl radical ([CH3]) + [CH2]N1CCC(C(=O)O)CC1 | 3.536 |
| C-H | CCN1CC[C](C(=O)O)CC1 + hydrogen atom ([H]) | 3.939 |
| C-C | CCN1CC[CH]CC1 + O=[C]O | 3.995 |
| C-H | C[CH]N1CCC(C(=O)O)CC1 + hydrogen atom ([H]) | 4.003 |
| C-H | [CH2]CN1CCC(C(=O)O)CC1 + hydrogen atom ([H]) | 4.379 |
| C-H | CCN1C[CH]C(C(=O)O)CC1 + hydrogen atom ([H]) | 4.385 |
| C-O | CCN1CCC([C]=O)CC1 + hydroxyl radical ([OH]) | 4.735 |
| O-H | CCN1CCC(C([O])=O)CC1 + hydrogen atom ([H]) | 4.740 |

### CC(C)(CN)C1CC1

| bond | radicals formed | enthalpy of homolysis (eV) |
| --- | --- | --- |
| C-C | C[C](C)C1CC1 + [CH2]N | 3.371 |
| C-C | methyl radical ([CH3]) + C[C](CN)C1CC1 | 3.707 |
| C-N | [CH2]C(C)(C)C1CC1 + amino radical ([NH2]) | 3.758 |
| C-H | CC(C)([CH]N)C1CC1 + hydrogen atom ([H]) | 4.047 |
| C-C | C[C](C)CN + [CH]1CC1 | 4.144 |
| N-H | CC(C)(C[NH])C1CC1 + hydrogen atom ([H]) | 4.305 |
| C-H | [CH2]C(C)(CN)C1CC1 + hydrogen atom ([H]) | 4.411 |
| C-H | CC(C)(CN)[C]1CC1 + hydrogen atom ([H]) | 4.560 |
| C-H | CC(C)(CN)C1[CH]C1 + hydrogen atom ([H]) | 4.694 |

### COCC(O)C(=O)CB(O)O

| bond | radicals formed | enthalpy of homolysis (eV) |
| --- | --- | --- |
| C-C | [CH2]OC + O=C([CH]O)CB(O)O | 2.911 |
| C-C | COC[CH]O + O=[C]CB(O)O | 3.503 |
| C-H | COC[C](O)C(=O)CB(O)O + hydrogen atom ([H]) | 3.511 |
| C-O | methyl radical ([CH3]) + [O]CC(O)C(=O)CB(O)O | 3.627 |
| C-O | methoxy radical (C[O]) + [CH2]C(O)C(=O)CB(O)O | 3.692 |
| C-C | COCC(O)[C]=O + [CH2]B(O)O | 3.716 |
| C-O | COC[CH]C(=O)CB(O)O + hydroxyl radical ([OH]) | 3.834 |
| C-H | COCC(O)C(=O)[CH]B(O)O + hydrogen atom ([H]) | 3.981 |
| C-H | [CH2]OCC(O)C(=O)CB(O)O + hydrogen atom ([H]) | 4.186 |
| C-H | CO[CH]C(O)C(=O)CB(O)O + hydrogen atom ([H]) | 4.192 |
| C-B | [CH2]C(=O)C(O)COC + O[B]O | 4.395 |
| O-H | COCC([O])C(=O)CB(O)O + hydrogen atom ([H]) | 4.679 |
| O-H | COCC(O)C(=O)CB([O])O + hydrogen atom ([H]) | 5.002 |
| B-O | COCC(O)C(=O)C[B]O + hydroxyl radical ([OH]) | 6.515 |